Computed enthalpies of isomers (gas phase, 298.15 K)

C7H4F3N3O4 (±0.7 kcal/mol):

isomer: ΔH relative to the lowest isomer listed (kcal/mol)
COC(=O)c1nc(C(=O)O)nnc1C(F)(F)F: 20.2
NC(=O)c1c(OC(F)(F)F)cnnc1C(=O)O: 0.0

C16H16N6O (±1 kcal/mol):

C[C@](Cc1nnc2c(n1)CCC2)(c1ccccc1)c1nnon1: 55.6
C[C@H](c1nccnn1)c1ncccc1Cn1cccc1/C=N/O: 50.2
CCOc1cc(/C(=N/c2nccnn2)NC)c2ncccc2c1: 13.1
O[C@H](/C=C/c1ccc(CNc2ncncn2)cc1)c1ccn[nH]1: 0.0

C11H16N6O (±0.3 kcal/mol):

O=C(N[C@H]1NCC[C@@H]2CCN[C@H]21)c1nccnn1: 3.8
O=C(N[C@H]1NCC[C@H]2CCN[C@@H]21)c1nccnn1: 1.4
O=C(N[C@H]1NCC[C@H]2CCN[C@H]21)c1nccnn1: 0.2
O=C(N[C@H]1NCC[C@@H]2CCN[C@@H]21)c1nccnn1: 0.0

C17H21ClN2O2S (±0.3 kcal/mol):

N#C[C@]1(Cl)CC[C@H](N)[C@@H](C(=O)c2ccc(CCCO)cc2)CS1: 2.1
N#C[C@]1(Cl)CC[C@H](N)[C@H](C(=O)c2ccc(CCCO)cc2)CS1: 2.1
N#C[C@]1(Cl)CC[C@@H](N)[C@H](C(=O)c2ccc(CCCO)cc2)CS1: 0.8
N#C[C@]1(Cl)CC[C@@H](N)[C@@H](C(=O)c2ccc(CCCO)cc2)CS1: 0.0